**Bonds broken and formed, computed (gas phase, 298.15 K, bond dissociation enthalpies in kcal/mol, machine-learned potential, ±0.6 kcal/mol)**

CC(C)CC(C(=O)NCN(C)C)N(C)C + Cl → CC(C)CC(Cl)N(C)C + CN(C)CNC=O; broken C-C in CC(C)CC(C(=O)NCN(C)C)N(C)C 79.4, Cl-H in Cl 103.0; formed C-Cl in CC(C)CC(Cl)N(C)C 83.5, C-H in CN(C)CNC=O 93.1; ΔH 182.4 - 176.6 = 5.8 kcal/mol

CC(C)CNC(=O)C(CO)C(C)(C)C + Cl → CCl + CCCNC(=O)C(CO)C(C)(C)C; broken C-C in CC(C)CNC(=O)C(CO)C(C)(C)C 89.0, Cl-H in Cl 103.0; formed C-Cl in CCl 83.6, C-H in CCCNC(=O)C(CO)C(C)(C)C 99.4; ΔH 192.0 - 183.0 = 9.0 kcal/mol